Calculated bond dissociation enthalpy by substituent (gas phase, 298.15 K, machine-learned potential, ±0.6 kcal/mol):

| substituent | molecule | product | bond dissociation enthalpy (kcal/mol) |
| --- | --- | --- | --- |
| ethyl | CCCNC(=O)NCOC(C)=O | CCC[N]C(=O)NCOC(C)=O + [H] | 103.2 |
| dimethylamino | CC(=O)OCNC(=O)NCN(C)C | CC(=O)OCNC(=O)[N]CN(C)C + [H] | 103.7 |
| isopropyl | CC(=O)OCNC(=O)NCC(C)C | CC(=O)OCNC(=O)[N]CC(C)C + [H] | 103.7 |
| tert-butyl | CC(=O)OCNC(=O)NCC(C)(C)C | CC(=O)OCNC(=O)[N]CC(C)(C)C + [H] | 103.8 |
| ethynyl | C#CCNC(=O)NCOC(C)=O | C#CC[N]C(=O)NCOC(C)=O + [H] | 104.0 |
| carbamoyl | CC(=O)OCNC(=O)NCC(N)=O | CC(=O)OCNC(=O)[N]CC(N)=O + [H] | 104.1 |
| acetyl | CC(=O)CNC(=O)NCOC(C)=O | CC(=O)C[N]C(=O)NCOC(C)=O + [H] | 104.8 |
| bromo | CC(=O)OCNC(=O)NCBr | CC(=O)OCNC(=O)[N]CBr + [H] | 105.0 |
| formyl | CC(=O)OCNC(=O)NCC=O | CC(=O)OCNC(=O)[N]CC=O + [H] | 105.8 |
| methylsulfonyl | CC(=O)OCNC(=O)NCS(C)(=O)=O | CC(=O)OCNC(=O)[N]CS(C)(=O)=O + [H] | 106.9 |
| acetamido | CC(=O)NCNC(=O)NCOC(C)=O | CC(=O)NC[N]C(=O)NCOC(C)=O + [H] | 107.6 |
| nitro | CC(=O)OCNC(=O)NC[N+](=O)[O-] | CC(=O)OCNC(=O)[N]C[N+](=O)[O-] + [H] | 108.7 |